# Calculated bonds broken and formed (isolated molecules, 298.15 K, bond dissociation enthalpies in kcal/mol, from a machine-learned potential, ±0.5 kcal/mol)

O=C(O)CCC(=O)S + F (hydrogen fluoride) -> O=C(F)S + CCC(=O)O (propionic acid); broken C-C in O=C(O)CCC(=O)S 82.0, F-H in F (hydrogen fluoride) 136.3; formed C-F in O=C(F)S 112.5, C-H in CCC(=O)O (propionic acid) 101.9; ΔH 218.3 - 214.4 = 3.9 kcal/mol